Reaction thermochemistry, computed (gas phase, 298.15 K, machine-learned potential, ±0.6 kcal/mol)

reaction: reaction enthalpy (kcal/mol)
C=CCOC=Cc1ccccc1 + 1,3-butadiene (C=CC=C) -> C=CCOC1CC=CCC1c1ccccc1: -36.0
C=CCOC=Cc1ccccc1 + water (O) -> C=CCOC(O)Cc1ccccc1: -14.3
C=CCOC=Cc1ccncc1 + 1,3-butadiene (C=CC=C) -> C1=CCC(COC=Cc2ccncc2)CC1: -41.3
C=CCOC=Cc1ccncc1 + 1,3-butadiene (C=CC=C) -> C=CCOC1CC=CCC1c1ccncc1: -36.0
C=COC(C#N)C=C + hydrogen bromide (Br) -> C=COC(C#N)C(C)Br: -18.8
C=COC(C#N)C=C + bromine (BrBr) -> C=COC(C#N)C(Br)CBr: -27.7
C=COC(C=C)C(=O)O + methanol (CO) -> C=COC(C=C)C(=O)OC + water (O): -5.3
C=COC(C=C)C(=O)O + hydrogen chloride (Cl) -> C=COC(CCCl)C(=O)O: -16.9
C=COC(C=C)C(C)(C)C + hydrogen chloride (Cl) -> C=COC(CCCl)C(C)(C)C: -15.2
C=COC(C=C)C(C)(C)C + chlorine (ClCl) -> C=COC(C=C)C(C)(C)CCl + hydrogen chloride (Cl): -29.0
C=COC(C=C)C(C)=O + hydrogen ([H][H]) -> C=CC(OCC)C(C)=O: -26.9
C=COC(C=C)C(C)=O + hydrogen chloride (Cl) -> C=COC(CCCl)C(C)=O: -15.8
C=COC(C=C)C(C)C + hydrogen ([H][H]) -> C=CC(OCC)C(C)C: -27.8
C=COC(C=C)C(C)C + hydrogen ([H][H]) -> C=COC(CC)C(C)C: -30.5
C=COC(C=C)C(F)(F)F + 1,3-butadiene (C=CC=C) -> C=COC(C1CC=CCC1)C(F)(F)F: -39.7
C=COC(C=C)C(F)(F)F + hydrogen ([H][H]) -> C=COC(CC)C(F)(F)F: -31.8